## Computed conformers (gas phase, atoms numbered as in the SMILES, hydrogens last, from a machine-learned potential, ±0.1 kcal/mol)

### CSc1cc(CO)c(S)nn1

| conformer | shape | ΔE (kcal/mol) |
| --- | --- | --- |
| 1 | C1-S2-C3-C4 179°; C4-C5-C6-O7 -1°; C5-C6-O7-H18 -180°; C5-C8-S9-H19 -180° | 0.00 |
| 2 | C1-S2-C3-C4 180°; C4-C5-C6-O7 -7°; C5-C6-O7-H18 -76°; C5-C8-S9-H19 180° | 0.23 |
| 3 | C1-S2-C3-C4 180°; C4-C5-C6-O7 118°; C5-C6-O7-H18 -58°; C5-C8-S9-H19 25° | 1.53 |

19
CSc1cc(CO)c(S)nn1 conformer 1, 0.00 kcal/mol
C 0.384 -2.904 -2.524
S 1.079 -2.507 -0.915
C 0.296 -0.975 -0.587
C 0.589 -0.336 0.633
C -0.026 0.857 0.888
C 0.195 1.638 2.145
O 1.096 0.932 2.971
C -0.903 1.335 -0.112
S -1.741 2.864 0.136
N -1.142 0.696 -1.243
N -0.536 -0.476 -1.488
H 0.822 -3.861 -2.800
H -0.696 -2.987 -2.461
H 0.649 -2.144 -3.251
H 1.273 -0.771 1.347
H -0.770 1.786 2.642
H 0.584 2.627 1.882
H 1.225 1.436 3.776
H -2.377 2.789 -1.039

19
CSc1cc(CO)c(S)nn1 conformer 2, 0.23 kcal/mol
C -0.538 -3.416 1.633
S 0.819 -2.609 0.776
C 0.086 -1.069 0.377
C 0.870 -0.129 -0.319
C 0.299 1.072 -0.633
C 1.033 2.157 -1.374
O 2.398 1.870 -1.579
C -1.045 1.245 -0.231
S -1.871 2.752 -0.616
N -1.738 0.331 0.425
N -1.167 -0.842 0.738
H -1.399 -3.507 0.980
H -0.165 -4.400 1.907
H -0.813 -2.856 2.521
H 1.889 -0.352 -0.604
H 0.897 3.108 -0.849
H 0.589 2.275 -2.363
H 2.866 2.009 -0.753
H -3.011 2.360 -0.037

19
CSc1cc(CO)c(S)nn1 conformer 3, 1.53 kcal/mol
C 2.995 2.420 -0.813
S 2.367 1.617 0.666
C 1.046 0.683 -0.003
C 0.288 -0.117 0.872
C -0.751 -0.843 0.357
C -1.568 -1.754 1.226
O -2.936 -1.378 1.294
C -0.983 -0.696 -1.034
S -2.246 -1.553 -1.909
N -0.227 0.060 -1.815
N 0.802 0.748 -1.302
H 3.825 3.037 -0.479
H 3.337 1.682 -1.531
H 2.224 3.037 -1.265
H 0.540 -0.168 1.924
H -1.124 -1.794 2.223
H -1.563 -2.761 0.810
H -2.986 -0.477 1.625
H -3.039 -1.743 -0.847

### CSc1cc(COc2cc(S)ccc2/C=N\O)ccn1

| conformer | shape | ΔE (kcal/mol) |
| --- | --- | --- |
| 1 | C1-S2-C3-C4 179°; C4-C5-C6-O7 -152°; C5-C6-O7-C8 72°; C6-O7-C8-C9 1°; C9-C10-S11-H28 179° | 0.00 |
| 2 | C1-S2-C3-C4 -180°; C4-C5-C6-O7 21°; C5-C6-O7-C8 74°; C6-O7-C8-C9 -3°; C9-C10-S11-H28 -10° | 0.19 |
| 3 | C1-S2-C3-C4 180°; C4-C5-C6-O7 16°; C5-C6-O7-C8 75°; C6-O7-C8-C9 -4°; C9-C10-S11-H28 -7° | 0.20 |
| 4 | C1-S2-C3-C4 -180°; C4-C5-C6-O7 142°; C5-C6-O7-C8 178°; C6-O7-C8-C9 -1°; C9-C10-S11-H28 -179° | 0.59 |
| 5 | C1-S2-C3-C4 179°; C4-C5-C6-O7 158°; C5-C6-O7-C8 178°; C6-O7-C8-C9 1°; C9-C10-S11-H28 -179° | 0.59 |